**Deprotonation enthalpies of COC1([Si](C)(C)C)CCOCC1Cn1cccc1OC(=O)O (computed, isolated molecules, 298.15 K, ±0.7 kcal/mol)**

| ion formed | atom | deprotonation enthalpy (kcal/mol) |
| --- | --- | --- |
| COC1([Si](C)(C)C)CCOCC1Cn1cccc1OC(=O)[O-] | O | 325.6 |